Heats of reaction, calculated (isolated molecules, 298.15 K, ±0.4 to 0.9 kcal/mol)

reaction: type | heat of reaction (kcal/mol) | Gibbs energy of reaction (kcal/mol) | log10 K
CC(F)CN + chlorine, ClCl -> CC(F)(Cl)CN + hydrogen chloride, Cl: chlorination of a saturated carbon | -33.3 | -32.5 | 23.8
CC(F)CN + methane, C -> ethane, CC + NCCF: exchange of groups with methane | 7.6 | 6.7 | -4.9
CC(F)CN + methane, C -> CCF + ethylamine, CCN: exchange of groups with methane | 7.7 | 5.5 | -4.0
CC(F)CN + chlorine, ClCl -> NCC(F)CCl + hydrogen chloride, Cl: chlorination of a saturated carbon | -26.4 | -26.0 | 19.1
N#CC(CN)CCl + chlorine, ClCl -> N#CC(CN)C(Cl)Cl + hydrogen chloride, Cl: chlorination of a saturated carbon | -25.3 | -24.5 | 18.0
N#CC(CN)CCl -> C=C(C#N)CN + hydrogen chloride, Cl: loss of hydrogen chloride | 13.2 | 2.5 | -1.8
N#CC(CN)CCl + methane, C -> ethylamine, CCN + N#CCCCl: exchange of groups with methane | 5.5 | 3.1 | -2.3
N#CC(CN)CCl + methane, C -> acetonitrile, CC#N + NCCCCl: exchange of groups with methane | 1.8 | 0.4 | -0.3
N#CC(CN)CCl + water, O -> NCC(CCl)C(N)=O: addition of water to the C≡N bond | -20.1 | -8.3 | 6.1
N#CC(CN)CCl + chlorine, ClCl -> N#CC(CCl)C(N)Cl + hydrogen chloride, Cl: chlorination of a saturated carbon | -33.1 | -32.4 | 23.8
N#CC(CN)CCl + water, O -> N#CC(CN)CO + hydrogen chloride, Cl: exchange of chlorine for hydroxyl | 3.9 | 4.9 | -3.6
O=C(C=CO)C[N+](=O)[O-] + water, O -> O=C(CC(O)O)C[N+](=O)[O-]: addition of water to the C=C bond | -5.6 | 5.3 | -3.9
O=C(C=CO)C[N+](=O)[O-] + methane, C -> CC[N+](=O)[O-] + O=CC=CO: exchange of groups with methane | 4.4 | 2.4 | -1.7
O=C(C=CO)C[N+](=O)[O-] + 1,3-butadiene, C=CC=C -> O=C(C[N+](=O)[O-])C1CC=CCC1O: Diels-Alder reaction with 1,3-butadiene | -28.6 | -14.5 | 10.6
O=C(C=CO)C[N+](=O)[O-] + methanol, CO -> COC(O)(C=CO)C[N+](=O)[O-]: addition of methanol to the carbonyl group | -2.0 | 10.6 | -7.7
O=C(C=CO)C[N+](=O)[O-] + chlorine, ClCl -> O=C(C=CO)C(Cl)[N+](=O)[O-] + hydrogen chloride, Cl: chlorination of a saturated carbon | -15.7 | -15.8 | 11.6
O=C(C=CO)C[N+](=O)[O-] + methylamine, CN -> CN=C(C=CO)C[N+](=O)[O-] + water, O: imine formation with methylamine | -1.5 | -0.4 | 0.3
O=C(C=CO)C[N+](=O)[O-] + hydrogen, [H][H] -> O=C(CCO)C[N+](=O)[O-]: hydrogenation of the C=C bond | -16.0 | -8.1 | 5.9
O=C(C=CO)C[N+](=O)[O-] + hydrogen bromide, Br -> O=C(C[N+](=O)[O-])C(Br)CO: addition of hydrogen bromide to the C=C bond | -0.2 | 10.3 | -7.5
O=C(NC[N+](=O)[O-])OCBr + water, O -> O=C(O)NC[N+](=O)[O-] + OCBr: hydrolysis of the C(=O)-O bond | 0.5 | -1.3 | 1.0
O=C(NC[N+](=O)[O-])OCBr + 3 hydrogen, [H][H] -> NCNC(=O)OCBr + 2 water, O: reduction of the nitro group with hydrogen | -107.5 | -104.4 | 76.5
O=C(NC[N+](=O)[O-])OCBr + water, O -> NC[N+](=O)[O-] + O=C(O)OCBr: hydrolysis of the C(=O)-N bond | 7.0 | 5.2 | -3.8
O=C(NC[N+](=O)[O-])OCBr + ammonia, N -> NCOC(=O)NC[N+](=O)[O-] + hydrogen bromide, Br: exchange of bromine for amino | -3.1 | -2.9 | 2.2
O=C(NC[N+](=O)[O-])OCBr + chlorine, ClCl -> O=C(NC[N+](=O)[O-])OC(Cl)Br + hydrogen chloride, Cl: chlorination of a saturated carbon | -24.3 | -23.6 | 17.3
O=C(NC[N+](=O)[O-])OCBr + hydrogen chloride, Cl -> O=C(NC[N+](=O)[O-])OCCl + hydrogen bromide, Br: exchange of bromine for chlorine | 2.9 | 2.8 | -2.1
O=C(NC[N+](=O)[O-])OCBr + chlorine, ClCl -> O=C(NC(Cl)[N+](=O)[O-])OCBr + hydrogen chloride, Cl: chlorination of a saturated carbon | -22.8 | -22.3 | 16.3
COc1ccc(C(=N)CCCO)cc1 + hydrogen, [H][H] -> COc1ccc(C(N)CCCO)cc1: hydrogenation of the C=N bond | -19.2 | -10.2 | 7.5
COc1ccc(C(=N)CCCO)cc1 + methane, C -> CCC(=N)c1ccc(OC)cc1 + ethanol, CCO: exchange of groups with methane | 5.0 | 1.7 | -1.3
COc1ccc(C(=N)CCCO)cc1 -> C=CCC(=N)c1ccc(OC)cc1 + water, O: loss of water | 10.0 | -2.3 | 1.7
COc1ccc(C(=N)CCCO)cc1 + chlorine, ClCl -> COc1ccc(C(=N)CCC(O)Cl)cc1 + hydrogen chloride, Cl: chlorination of a saturated carbon | -33.3 | -32.5 | 23.8
COc1ccc(C(=N)CCCO)cc1 + chlorine, ClCl -> COc1ccc(C(=N)CC(Cl)CO)cc1 + hydrogen chloride, Cl: chlorination of a saturated carbon | -30.0 | -29.9 | 21.9
COc1ccc(C(=N)CCCO)cc1 + chlorine, ClCl -> COc1ccc(C(=N)CCCO)cc1Cl + hydrogen chloride, Cl: chlorination of the aromatic ring | -25.5 | -25.4 | 18.6
COc1ccc(C(=N)CCCO)cc1 -> COc1ccc(C(=N)CCC=O)cc1 + hydrogen, [H][H]: loss of hydrogen from the alcohol | 17.7 | 8.2 | -6.0
COc1ccc(C(=N)CCCO)cc1 + nitric acid, O[N+](=O)[O-] -> COc1ccc(C(=N)CCCO)cc1[N+](=O)[O-] + water, O: nitration of the aromatic ring with nitric acid | -23.4 | -22.9 | 16.8
ClC1NC(Cl)C(Cl)S1 -> ClC1=CSC(Cl)N1 + hydrogen chloride, Cl: loss of hydrogen chloride | 8.1 | -2.9 | 2.1
ClC1NC(Cl)C(Cl)S1 + chlorine, ClCl -> ClC1NC(Cl)C(Cl)(Cl)S1 + hydrogen chloride, Cl: chlorination of a saturated carbon | -22.2 | -21.4 | 15.7
ClC1NC(Cl)C(Cl)S1 + water, O -> OC1SC(Cl)NC1Cl + hydrogen chloride, Cl: exchange of chlorine for hydroxyl | -1.6 | -0.9 | 0.6
ClC1NC(Cl)C(Cl)S1 + hydrogen peroxide, OO -> O=S1C(Cl)NC(Cl)C1Cl + water, O: oxidation of the sulfur atom with hydrogen peroxide | -47.2 | -46.0 | 33.7
ClC1NC(Cl)C(Cl)S1 + chlorine, ClCl -> ClC1NC(Cl)(Cl)SC1Cl + hydrogen chloride, Cl: chlorination of a saturated carbon | -26.3 | -25.7 | 18.8
ClC1NC(Cl)C(Cl)S1 + water, O -> OC1NC(Cl)C(Cl)S1 + hydrogen chloride, Cl: exchange of chlorine for hydroxyl | -2.6 | -2.0 | 1.5
ClC1NC(Cl)C(Cl)S1 -> ClC1=CNC(Cl)S1 + hydrogen chloride, Cl: loss of hydrogen chloride | 10.8 | -0.3 | 0.2